# Computed bond lengths and angles of CP(C)[C@@H](Cl)COc1ccccc1 (isolated molecules, atoms numbered as in the SMILES, hydrogens last)

{"bond": "C1-P2", "length_angstrom": 1.829}
{"bond": "P2-C3", "length_angstrom": 1.833}
{"bond": "P2-C4", "length_angstrom": 1.857}
{"bond": "C4-Cl5", "length_angstrom": 1.800}
{"bond": "C4-C6", "length_angstrom": 1.512}
{"bond": "C6-O7", "length_angstrom": 1.412}
{"bond": "O7-C8", "length_angstrom": 1.363}
{"bond": "C8:C9", "length_angstrom": 1.391}
{"bond": "C9:C10", "length_angstrom": 1.395}
{"bond": "C10:C11", "length_angstrom": 1.386}
{"bond": "C11:C12", "length_angstrom": 1.394}
{"bond": "C12:C13", "length_angstrom": 1.384}
{"bond": "C13:C8", "length_angstrom": 1.395}

{"angle": "C1-P2-C3", "value_degrees": 99.5}
{"angle": "C1-P2-C4", "value_degrees": 103.4}
{"angle": "C3-P2-C4", "value_degrees": 98.6}
{"angle": "P2-C4-Cl5", "value_degrees": 115.5}
{"angle": "P2-C4-C6", "value_degrees": 113.1}
{"angle": "Cl5-C4-C6", "value_degrees": 109.6}
{"angle": "C4-C6-O7", "value_degrees": 108.4}
{"angle": "C6-O7-C8", "value_degrees": 117.3}
{"angle": "O7-C8-C9", "value_degrees": 124.3}
{"angle": "O7-C8-C13", "value_degrees": 115.5}
{"angle": "C9-C8-C13", "value_degrees": 120.2}
{"angle": "C8-C9-C10", "value_degrees": 119.2}
{"angle": "C9-C10-C11", "value_degrees": 120.9}
{"angle": "C10-C11-C12", "value_degrees": 119.3}